Distorted molecules: calculated positions (Å) and forces (kcal/mol/Å, ±0.2); atoms in the order of the SMILES, hydrogens last

## C=C(/C=C\Cl)NC(C)=O

Energy above the relaxed shape: 8.5 kcal/mol

atom x y z Fx Fy Fz
C1 -2.149 -0.590 -0.130 26.9 -11.3 -22.9
C2 -0.974 -0.195 0.406 -15.5 18.0 -9.0
C3 -1.031 0.316 1.758 53.3 11.7 51.8
C4 -0.100 0.816 2.661 -9.6 -23.6 -82.1
Cl5 1.599 1.150 2.284 -19.4 -3.1 8.7
N6 0.229 -0.050 -0.287 9.0 6.8 35.0
C7 0.553 -0.364 -1.535 -62.2 -36.0 -72.0
C8 1.938 -0.117 -1.954 16.9 15.5 -32.8
O9 -0.281 -0.815 -2.357 27.9 14.5 31.4
H10 -2.195 -0.930 -1.154 -0.5 1.4 1.9
H11 -3.006 -0.657 0.479 -16.6 1.8 13.9
H12 -1.968 0.182 2.244 -16.3 -0.8 2.3
H13 -0.393 1.060 3.630 -3.7 10.0 30.9
H14 1.002 0.306 0.239 0.4 2.5 9.9
H15 2.649 -0.423 -1.223 14.1 -7.1 12.4
H16 2.120 -0.627 -2.926 -3.5 7.5 19.5
H17 2.081 0.964 -2.118 -1.0 -8.0 1.2

## C=C[C@@H](S)C[C@H](C=C)OC(C)=O

Energy above the relaxed shape: 268.6 kcal/mol

atom x y z Fx Fy Fz
C1 0.820 2.771 0.673 -323.7 -271.9 -400.7
C2 1.271 2.096 -0.344 95.8 -51.2 -41.3
C3 0.575 1.211 -1.409 -9.8 107.7 10.4
S4 1.176 1.940 -3.301 7.6 -96.3 38.8
C5 0.787 -0.201 -1.173 225.6 103.0 -479.5
C6 0.385 -0.844 -0.235 -59.2 -166.1 441.0
C7 0.721 -2.359 0.039 -150.7 149.4 -269.4
C8 1.307 -2.772 0.984 137.1 -214.2 203.4
O9 -0.980 -0.663 -0.104 -55.5 3.6 86.5
C10 -1.458 -0.542 1.277 -124.2 -28.9 13.3
C11 -3.138 -0.639 1.185 97.0 26.1 -113.9
O12 -1.132 -0.480 2.466 54.4 2.0 -90.5
H13 -0.275 2.713 0.591 1.6 16.9 22.0
H14 1.179 3.180 1.260 254.9 273.4 395.1
H15 2.393 1.947 -0.360 -24.3 5.4 -8.8
H16 -0.503 1.492 -1.360 14.0 -10.1 -9.7
H17 0.752 3.034 -2.904 -24.8 71.7 19.3
H18 2.058 -0.542 -1.605 -75.7 27.3 44.4
H19 0.384 -0.674 -2.274 8.1 15.5 56.5
H20 0.781 -0.209 0.840 -7.2 -40.0 -54.6
H21 0.273 -2.803 -0.881 15.5 -19.9 24.8
H22 1.665 -2.249 1.826 7.3 17.0 13.2
H23 1.524 -4.055 1.085 -15.6 89.6 -6.2
H24 -3.446 -1.559 0.665 -3.5 12.7 19.4
H25 -3.296 -0.334 2.114 -39.2 -3.8 95.9
H26 -3.377 0.287 0.621 -5.8 -19.0 -9.4

## C/C(O)=C\C(C)C

Energy above the relaxed shape: 22.3 kcal/mol

atom x y z Fx Fy Fz
C1 0.642 -0.461 2.267 30.2 -33.0 49.9
C2 -0.404 0.252 1.556 17.4 -29.3 95.3
O3 -1.252 0.733 2.465 -84.8 62.1 1.5
C4 -0.575 0.330 0.316 -44.2 25.9 -155.9
C5 0.242 -0.182 -0.859 54.3 17.6 70.8
C6 -0.484 -1.088 -1.731 -43.5 -42.3 -51.3
C7 0.892 0.999 -1.568 -30.6 -46.1 -65.4
H8 1.172 0.243 2.950 -5.0 -10.2 -12.7
H9 1.364 -0.931 1.598 -1.6 2.5 3.7
H10 0.239 -1.278 2.985 8.3 30.1 -31.0
H11 -2.031 1.270 2.015 58.2 -40.2 27.8
H12 -1.475 0.907 -0.013 13.1 -9.0 4.3
H13 1.086 -0.704 -0.386 -3.8 -7.2 -4.6
H14 -0.969 -1.973 -1.260 18.5 12.0 3.8
H15 0.113 -1.476 -2.602 -8.6 10.6 19.9
H16 -1.374 -0.600 -2.166 8.8 4.6 -2.1
H17 0.061 1.506 -2.025 -5.5 18.5 -7.3
H18 1.428 1.648 -0.978 26.1 28.5 35.0
H19 1.517 0.652 -2.432 -7.3 4.8 18.4

## C=C[C@@H](O/C=C/S(C)(=O)=O)SC

Energy above the relaxed shape: 171.0 kcal/mol

atom x y z Fx Fy Fz
C1 1.935 -0.786 2.938 -258.1 -10.6 312.6
C2 0.534 -0.573 2.946 331.6 18.7 -277.4
C3 0.004 -0.088 1.685 -18.9 -16.6 -88.1
O4 1.029 -0.021 0.600 -6.4 21.5 -16.6
C5 0.777 0.729 -0.584 26.5 -36.7 50.9
C6 -0.388 1.317 -0.862 51.3 -0.2 -17.8
S7 -0.263 2.243 -2.285 -673.9 61.6 162.9
C8 -1.309 1.391 -3.543 15.1 -29.1 35.5
O9 0.832 2.192 -2.798 671.6 -29.9 -264.0
O10 -0.917 3.524 -2.212 2.0 -3.0 36.4
S11 -1.294 -1.366 1.097 -1.1 50.0 5.5
C12 -0.315 -2.819 0.929 -12.6 25.8 21.5
H13 2.212 -1.118 4.043 3.9 14.2 -58.4
H14 2.543 -0.865 2.286 167.8 -10.1 -199.9
H15 -0.093 -0.574 3.548 -212.9 -9.6 248.7
H16 -0.461 0.894 1.692 -8.3 -2.0 8.0
H17 1.687 0.794 -1.274 -33.7 -6.1 32.2
H18 -1.239 1.280 -0.291 -41.0 0.2 24.4
H19 -0.845 0.309 -3.540 -18.2 49.1 -26.5
H20 -2.211 1.245 -2.980 -23.7 0.2 -6.7
H21 -1.482 2.076 -4.462 17.3 -36.6 35.8
H22 -0.050 -3.138 1.882 33.9 -5.1 38.6
H23 0.463 -2.762 0.227 16.7 -4.6 -21.8
H24 -1.101 -3.478 0.800 -29.1 -41.1 -35.7